Calculated positions (Å), relaxed molecules. Atoms in the order of the SMILES, hydrogens last

atom,x (Å),y (Å),z (Å)
C1,2.849,2.910,3.517
C2,2.543,2.694,2.368
C3,2.202,2.467,1.009
C4,1.341,1.509,0.608
C5,1.013,1.301,-0.782
C6,0.168,0.364,-1.265
C7,-0.565,-0.603,-0.480
C8,-1.378,-1.488,-1.059
O9,-2.066,-2.395,-0.275
C10,-2.859,-3.259,-0.941
F11,-3.809,-2.634,-1.638
F12,-3.431,-4.048,-0.057
F13,-2.172,-4.007,-1.806
H14,3.114,3.092,4.529
H15,2.669,3.107,0.270
H16,0.885,0.879,1.361
H17,1.496,1.963,-1.491
H18,0.016,0.324,-2.337
H19,-0.467,-0.624,0.597
H20,-1.548,-1.553,-2.124

SMILES: C#C/C=C/C=C\C=C\OC(F)(F)F

---

atom,x (Å),y (Å),z (Å)
C1,-0.447,2.388,1.181
C2,-1.194,1.481,0.551
C3,-2.502,0.996,1.103
C4,-0.815,0.863,-0.770
C5,0.329,1.526,-1.532
O6,0.557,2.700,-1.669
N7,1.059,0.511,-2.121
C8,0.629,-0.768,-1.811
O9,1.073,-1.774,-2.310
C10,-0.416,-0.637,-0.731
P11,0.238,-1.204,0.936
C12,1.942,-0.522,0.911
C13,0.604,-2.958,0.545
H14,-0.768,2.785,2.134
H15,0.470,2.772,0.761
H16,-2.708,1.446,2.070
H17,-3.318,1.247,0.421
H18,-2.495,-0.088,1.226
H19,-1.678,0.960,-1.439
H20,1.808,0.690,-2.772
H21,-1.250,-1.300,-0.955
H22,1.914,0.565,0.964
H23,2.452,-0.885,1.803
H24,2.514,-0.833,0.035
H25,1.239,-3.073,-0.332
H26,1.093,-3.392,1.416
H27,-0.330,-3.496,0.384

SMILES: C=C(C)[C@H]1C(=O)NC(=O)[C@H]1P(C)C

---

atom,x (Å),y (Å),z (Å)
C1,-0.099,-2.805,-2.033
O2,-0.005,-2.394,-0.663
C3,0.350,-1.117,-0.492
O4,0.586,-0.357,-1.398
C5,0.441,-0.762,0.969
C6,0.576,0.735,1.156
C7,-0.675,1.455,0.732
O8,-1.717,0.924,0.460
C9,-0.568,2.994,0.681
F10,-0.176,3.458,1.876
F11,0.345,3.365,-0.217
F12,-1.718,3.560,0.372
H13,0.859,-2.686,-2.529
H14,-0.846,-2.208,-2.551
H15,-0.393,-3.848,-2.005
H16,1.307,-1.277,1.384
H17,-0.440,-1.150,1.475
H18,1.412,1.132,0.580
H19,0.763,0.985,2.203

SMILES: COC(=O)CCC(=O)C(F)(F)F

---

atom,x (Å),y (Å),z (Å)
O1,1.526,2.431,-1.819
C2,0.828,3.079,-1.072
O3,1.269,4.213,-0.487
Si4,-0.958,2.590,-0.581
O5,-1.528,1.527,-1.669
C6,-0.908,0.304,-2.073
C7,-0.485,-0.527,-0.894
C8,0.857,-0.620,-0.537
C9,1.239,-1.363,0.577
C10,0.273,-2.013,1.332
C11,0.666,-2.783,2.557
F12,-0.108,-3.860,2.737
F13,1.932,-3.207,2.502
F14,0.552,-2.038,3.666
C15,-1.074,-1.924,0.987
C16,-1.447,-1.184,-0.123
H17,2.182,4.347,-0.782
H18,-0.868,2.056,0.790
H19,-1.826,3.770,-0.643
H20,-1.652,-0.227,-2.664
H21,-0.048,0.531,-2.702
H22,1.602,-0.105,-1.127
H23,2.281,-1.441,0.849
H24,-1.817,-2.442,1.576
H25,-2.490,-1.113,-0.401

SMILES: O=C(O)[SiH2]OCc1ccc(C(F)(F)F)cc1

---

atom,x (Å),y (Å),z (Å)
F1,-1.719,-0.075,1.831
C2,-1.546,0.689,0.742
C3,-0.516,0.507,-0.082
C4,0.488,-0.515,0.115
C5,1.539,-0.732,-0.682
Cl6,1.868,0.197,-2.097
H7,-2.317,1.436,0.632
H8,-0.447,1.163,-0.935
H9,0.388,-1.163,0.975
H10,2.263,-1.508,-0.500

SMILES: F/C=C\C=C/Cl

---

atom,x (Å),y (Å),z (Å)
F1,1.517,-2.230,-3.899
C2,0.692,-1.619,-3.035
C3,-0.133,-0.613,-3.503
C4,-0.983,0.014,-2.598
C5,-1.014,-0.354,-1.247
Si6,-2.097,0.549,-0.036
C7,-1.083,1.804,0.939
C8,0.061,1.129,1.627
C9,-0.106,0.467,2.843
C10,0.969,-0.203,3.410
N11,2.184,-0.266,2.857
C12,2.341,0.370,1.694
C13,1.328,1.069,1.049
C14,-0.159,-1.383,-0.825
C15,0.698,-2.021,-1.712
H16,-0.106,-0.337,-4.546
H17,-1.637,0.799,-2.957
H18,-2.688,-0.405,0.925
H19,-3.169,1.249,-0.776
H20,-0.720,2.570,0.251
H21,-1.739,2.292,1.663
H22,-1.065,0.472,3.346
H23,0.851,-0.718,4.354
H24,3.327,0.317,1.253
H25,1.525,1.553,0.102
H26,-0.157,-1.691,0.213
H27,1.361,-2.813,-1.394

SMILES: Fc1ccc([SiH2]Cc2ccncc2)cc1

---

atom,x (Å),y (Å),z (Å)
F1,-0.476,5.104,0.684
C2,-0.484,3.776,0.497
C3,-1.545,3.039,0.989
C4,-1.540,1.663,0.799
C5,-0.493,1.039,0.117
C6,-0.477,-0.409,-0.081
C7,0.580,-1.298,-0.168
C8,-0.050,-2.539,-0.357
O9,0.484,-3.795,-0.501
C10,1.824,-3.917,-0.449
F11,2.438,-3.218,-1.405
F12,2.329,-3.514,0.716
F13,2.112,-5.191,-0.613
N14,-1.364,-2.464,-0.392
N15,-1.601,-1.150,-0.211
C16,0.558,1.818,-0.371
C17,0.572,3.193,-0.180
H18,-2.343,3.535,1.521
H19,-2.344,1.072,1.216
H20,1.626,-1.077,-0.072
H21,-2.545,-0.819,-0.278
H22,1.363,1.345,-0.915
H23,1.376,3.808,-0.551

SMILES: Fc1ccc(-c2cc(OC(F)(F)F)n[nH]2)cc1

---

atom,x (Å),y (Å),z (Å)
N1,-1.214,0.029,-1.942
C2,-1.348,0.421,-0.665
O3,-2.046,1.343,-0.280
C4,-0.589,-0.406,0.385
O5,-0.769,0.174,1.640
C6,0.887,-0.529,0.033
O7,1.243,-1.065,-0.990
C8,1.855,0.047,1.037
F9,3.141,-0.134,0.611
H10,-1.642,0.591,-2.655
H11,-0.479,-0.616,-2.180
H12,-0.998,-1.422,0.354
H13,-1.407,0.891,1.491
H14,1.654,1.113,1.161
H15,1.713,-0.436,2.004

SMILES: NC(=O)[C@H](O)C(=O)CF